Electron affinities of radicals, computed (gas phase, 298.15 K, ±2 kJ/mol):

radical	anion	electron affinity (kJ/mol)
[O]C(O)Cc1ccco1	[O-]C(O)Cc1ccco1	258
[O]C(O)Cc1cccs1	[O-]C(O)Cc1cccs1	269
[C]#CC(O)(CSC)OC	[C-]#CC(O)(CSC)OC	331
C#CC([O])(CSC)OC	C#CC([O-])(CSC)OC	293